# Tautomeric equilibria, computed (gas phase, 298.15 K, ±0.4 kcal/mol)

tautomer A	tautomer B	ΔH (A to B) (kcal/mol)	ΔG (A to B) (kcal/mol)
O=CCC(CCl)[N+](=O)[O-]	O=CCC(CCl)=[N+]([O-])O	11.3	10.7
O=CCC(CCl)[N+](=O)[O-]	O=[N+]([O-])C(C=CO)CCl	6.7	7.5
O=CCC(CCl)[N+](=O)[O-]	[O-][N+](O)=C(C=CO)CCl	11.3	11.8
CCN(C)C(=O)CCN	CCN(C)C(O)=CCN	19.4	20.4
CC1CCC(C(CO)B(O)O)c2c(Cl)n[nH]c21	CC1CCC(C(CO)B(O)O)c2c1n[nH]c2Cl	8.4	7.6